## Calculated electron affinities of radicals (gas phase, 298.15 K, from a machine-learned potential, ±0.5 kcal/mol)

radical: anion | electron affinity (kcal/mol)
[O]Cc1ccc(O)cc1: [O-]Cc1ccc(O)cc1 | 49.4
[O]Cc1ccc(-c2ccccc2)cc1: [O-]Cc1ccc(-c2ccccc2)cc1 | 51.8
[O]Cc1ccc(-c2ccc(F)cc2)cc1: [O-]Cc1ccc(-c2ccc(F)cc2)cc1 | 53.3
[O]c1ccc(-c2cccs2)cc1: [O-]c1ccc(-c2cccs2)cc1 | 56.0
[O]c1ccc(CO)cc1: [O-]c1ccc(CO)cc1 | 57.2